## Effects of one substituent, computed (gas phase, 298.15 K, ±0.5 kcal/mol)

### Bond dissociation enthalpy

substituent	molecule	product	bond dissociation enthalpy (kcal/mol)
methylsulfonyl	CS(=O)(=O)COC(=O)C(N)S(C)(=O)=O	CS(=O)(=O)[CH]OC(=O)C(N)S(C)(=O)=O + [H]	102.6
fluoro	CS(=O)(=O)C(N)C(=O)OCF	CS(=O)(=O)C(N)C(=O)O[CH]F + [H]	102.1
carbamoyl	CS(=O)(=O)C(N)C(=O)OCC(N)=O	CS(=O)(=O)C(N)C(=O)O[CH]C(N)=O + [H]	97.1
cyano	CS(=O)(=O)C(N)C(=O)OCC#N	CS(=O)(=O)C(N)C(=O)O[CH]C#N + [H]	91.8
nitro	CS(=O)(=O)C(N)C(=O)OC[N+](=O)[O-]	CS(=O)(=O)C(N)C(=O)O[CH][N+](=O)[O-] + [H]	100.7
tert-butyl	CC(C)(C)COC(=O)C(N)S(C)(=O)=O	CC(C)(C)[CH]OC(=O)C(N)S(C)(=O)=O + [H]	99.7
aminomethyl	CS(=O)(=O)C(N)C(=O)OCCN	CS(=O)(=O)C(N)C(=O)O[CH]CN + [H]	99.8
trifluoromethyl	CS(=O)(=O)C(N)C(=O)OCC(F)(F)F	CS(=O)(=O)C(N)C(=O)O[CH]C(F)(F)F + [H]	100.3

substituent	molecule	product	bond dissociation enthalpy (kcal/mol)
methyl	Cc1ccc(C=O)cc1	Cc1c[c]c(C=O)cc1 + [H]	114.7
methylsulfonyl	CS(=O)(=O)c1ccc(C=O)cc1	CS(=O)(=O)c1c[c]c(C=O)cc1 + [H]	113.8
phosphonooxy	O=Cc1ccc(OP(=O)(O)O)cc1	O=Cc1[c]cc(OP(=O)(O)O)cc1 + [H]	113.5
azido	[N-]=[N+]=Nc1ccc(C=O)cc1	[N-]=[N+]=Nc1c[c]c(C=O)cc1 + [H]	115.1
methylperoxy	COOc1ccc(C=O)cc1	COOc1c[c]c(C=O)cc1 + [H]	113.2
formyl	O=Cc1ccc(C=O)cc1	O=Cc1[c]cc(C=O)cc1 + [H]	113.5
amino	Nc1ccc(C=O)cc1	Nc1c[c]c(C=O)cc1 + [H]	113.2
phosphono	O=Cc1ccc(P(=O)(O)O)cc1	O=Cc1[c]cc(P(=O)(O)O)cc1 + [H]	113.6

### Deprotonation enthalpy

substituent	molecule	product	deprotonation enthalpy (kcal/mol)
H	CC(=O)c1cccc(C(C)=O)c1	[CH2-]C(=O)c1cccc(C(C)=O)c1	356.4
isopropyl	CC(=O)c1cccc(C(=O)CC(C)C)c1	CC(=O)c1cccc(C(=O)[CH-]C(C)C)c1	353.2
tert-butyl	CC(=O)c1cccc(C(=O)CC(C)(C)C)c1	CC(=O)c1cccc(C(=O)[CH-]C(C)(C)C)c1	351.5
hydroxy	CC(=O)c1cccc(C(=O)CO)c1	CC(=O)c1cccc(C(=O)[CH-]O)c1	347.8
cyclopropyl	CC(=O)c1cccc(C(=O)CC2CC2)c1	CC(=O)c1cccc(C(=O)[CH-]C2CC2)c1	352.5
acetoxy	CC(=O)OCC(=O)c1cccc(C(C)=O)c1	CC(=O)O[CH-]C(=O)c1cccc(C(C)=O)c1	349.0
acetamido	CC(=O)NCC(=O)c1cccc(C(C)=O)c1	CC(=O)N[CH-]C(=O)c1cccc(C(C)=O)c1	341.5
vinyl	C=CCC(=O)c1cccc(C(C)=O)c1	C=C[CH-]C(=O)c1cccc(C(C)=O)c1	341.9